# Computed tautomeric equilibria (gas phase, 298.15 K, from a machine-learned potential, ±2 kJ/mol)

tautomer A	tautomer B	ΔH (A to B) (kJ/mol)	ΔG (A to B) (kJ/mol)
Nc1oc(C(=O)O)cc1CO	N=C1OC(=C(O)O)C=C1CO	92	92
Nc1oc(C(=O)O)cc1CO	N=C1OC(C(=O)O)=CC1CO	28	31
Nc1oc(C(=O)O)cc1CO	N=C1OC(C(=O)O)C=C1CO	22	23
O=[N+]([O-])c1ccc(-c2ccnc(O)c2)cc1	O=c1cc(-c2ccc([N+](=O)[O-])cc2)cc[nH]1	4	3